Calculated vibrations (gas phase, harmonic)

**CC[C@H](C)n1nnc(/N=N/c2ccc[nH]2)n1, C9H13N7**

Frequencies (harmonic, cm-1): 21, 35, 60, 66, 82, 125, 149, 170, 226, 230, 232, 284, 324, 357, 369, 424, 481, 511, 560, 573, 632, 653, 680, 724, 732, 749, 773, 812, 838, 871, 891, 896, 915, 982, 996, 1016, 1043, 1046, 1056, 1089, 1104, 1129, 1136, 1149, 1194, 1229, 1259, 1283, 1312, 1322, 1328, 1387, 1396, 1400, 1408, 1417, 1426, 1442, 1460, 1485, 1488, 1490, 1500, 1508, 1511, 1512, 1517, 1592, 3042, 3048, 3051, 3085, 3098, 3119, 3127, 3135, 3138, 3256, 3267, 3278, 3660
Zero-point energy: 612 kJ/mol
Entropy at 298.15 K (vibrations below 60 cm^-1 counted as 60): 514.1 J/(mol K)
Rotational constants (GHz): 1.354, 0.219, 0.209

**COC(=O)c1ccc(SC)cn1, C8H9NO2S**

Frequencies (harmonic, cm-1): 36, 57, 73, 120, 147, 168, 204, 239, 284, 300, 324, 364, 412, 482, 491, 524, 641, 713, 743, 762, 800, 852, 868, 943, 977, 989, 991, 1013, 1036, 1122, 1149, 1173, 1185, 1228, 1272, 1326, 1355, 1362, 1403, 1478, 1478, 1494, 1497, 1506, 1507, 1600, 1619, 1768, 3047, 3065, 3138, 3146, 3152, 3161, 3181, 3210, 3224
Zero-point energy: 421 kJ/mol
Entropy at 298.15 K (vibrations below 60 cm^-1 counted as 60): 455.7 J/(mol K)
Rotational constants (GHz): 2.979, 0.354, 0.317

**COc1ncccc1Cc1ccccc1, C13H13NO**

Frequencies (harmonic, cm-1): 26, 34, 66, 114, 145, 163, 202, 240, 285, 300, 335, 411, 448, 464, 501, 563, 567, 611, 629, 638, 712, 749, 773, 800, 808, 835, 861, 868, 928, 933, 971, 988, 990, 1006, 1019, 1050, 1061, 1087, 1100, 1126, 1172, 1183, 1185, 1199, 1205, 1211, 1235, 1289, 1302, 1332, 1334, 1362, 1368, 1450, 1478, 1488, 1490, 1493, 1505, 1511, 1535, 1633, 1633, 1643, 1655, 3042, 3056, 3079, 3134, 3165, 3170, 3171, 3181, 3186, 3190, 3195, 3207, 3215
Zero-point energy: 606 kJ/mol
Entropy at 298.15 K (vibrations below 60 cm^-1 counted as 60): 470.1 J/(mol K)
Rotational constants (GHz): 1.334, 0.332, 0.294

**COc1cccc(/C=C/CC(N)=O)c1, C11H13NO2**

Frequencies (harmonic, cm-1): 20, 36, 52, 83, 97, 116, 205, 229, 252, 258, 284, 288, 327, 403, 453, 462, 490, 531, 562, 572, 607, 633, 684, 701, 755, 791, 828, 865, 892, 906, 927, 988, 991, 997, 1012, 1084, 1092, 1100, 1109, 1178, 1183, 1198, 1206, 1225, 1292, 1301, 1308, 1334, 1355, 1368, 1378, 1466, 1470, 1493, 1507, 1516, 1529, 1618, 1637, 1650, 1703, 1768, 3021, 3053, 3089, 3111, 3136, 3154, 3160, 3181, 3197, 3213, 3220, 3602, 3742
Zero-point energy: 582 kJ/mol
Entropy at 298.15 K (vibrations below 60 cm^-1 counted as 60): 494.8 J/(mol K)
Rotational constants (GHz): 1.309, 0.286, 0.251

**NC[C@H](CB(O)O)C(=O)O, C4H10BNO4**

Frequencies (harmonic, cm-1): 29, 47, 65, 115, 162, 241, 267, 300, 346, 355, 404, 450, 498, 552, 572, 637, 681, 749, 806, 827, 873, 894, 948, 978, 1005, 1020, 1038, 1050, 1116, 1140, 1191, 1236, 1292, 1306, 1347, 1376, 1402, 1425, 1445, 1476, 1494, 1516, 1655, 1818, 3018, 3024, 3066, 3087, 3090, 3310, 3515, 3599, 3856, 3901
Zero-point energy: 428 kJ/mol
Entropy at 298.15 K (vibrations below 60 cm^-1 counted as 60): 430.5 J/(mol K)
Rotational constants (GHz): 1.940, 0.888, 0.747

**[SiH3][C@@H]1[C@@H]2C=C[C@H]12, C5H8Si**

Frequencies (harmonic, cm-1): 63, 175, 189, 445, 447, 559, 684, 693, 791, 795, 845, 864, 884, 889, 943, 945, 968, 970, 1011, 1034, 1056, 1090, 1144, 1223, 1287, 1320, 1341, 1570, 2243, 2244, 2274, 3090, 3195, 3214, 3220, 3228
Zero-point energy: 281 kJ/mol
Entropy at 298.15 K (vibrations below 60 cm^-1 counted as 60): 335.7 J/(mol K)
Rotational constants (GHz): 5.755, 2.275, 2.113